Calculated enthalpies of isomers (gas phase, 298.15 K, from a machine-learned potential, ±1.2 kJ/mol)

C11H13FN2O3S:

isomer	enthalpy above the lowest of these (kJ/mol)
O=C(CS[C@]1(F)CN1)OC[C@@H](O)c1cccnc1	0.0
O=C(CS[C@]1(F)CN1)OC[C@H](O)c1cccnc1	5.7

C11H9F3O2S:

isomer	enthalpy above the lowest of these (kJ/mol)
O=C(/C=C/[C@H](O)S)c1ccc(C(F)(F)F)cc1	0.0
O=C(/C=C\[C@H](O)S)c1ccc(C(F)(F)F)cc1	4.7